Bond strengths, computed (isolated molecules, 298.15 K, machine-learned potential, ±1.9 kJ/mol)

**C#CCC=CCSC**

bond: radicals formed; bond dissociation enthalpy (kJ/mol)
C-C: [C]#C + [CH2]C=CCSC; 459
C-C: C#C[CH2] + [CH]=CCSC; 376
C-C: [CH]=CCC#C + [CH2]SC; 398
C-S: C#CCC=C[CH2] + C[S]; 249
C-S: C#CCC=CC[S] + [CH3] (methyl radical); 313
C-H: [C]#CCC=CCSC + [H] (hydrogen atom); 558
C-H: C#C[CH]C=CCSC + [H] (hydrogen atom); 328
C-H: C#CC[C]=CCSC + [H] (hydrogen atom); 460
C-H: C#CCC=[C]CSC + [H] (hydrogen atom); 456
C-H: C#CCC=C[CH]SC + [H] (hydrogen atom); 344
C-H: C#CCC=CCS[CH2] + [H] (hydrogen atom); 393

**CC(C)CN=CCF**

C-C: [CH3] (methyl radical) + C[CH]CN=CCF; 375
C-C: C[CH]C (isopropyl radical) + [CH2]N=CCF; 322
C-N: [CH2]C(C)C + [N]=CCF; 324
C-C: [CH]=NCC(C)C + [CH2]F; 376
C-F: [CH2]C=NCC(C)C + [F] (fluorine atom); 415
C-H: [CH2]C(C)CN=CCF + [H] (hydrogen atom); 429
C-H: C[C](C)CN=CCF + [H] (hydrogen atom); 411
C-H: CC(C)[CH]N=CCF + [H] (hydrogen atom); 363
C-H: CC(C)CN=[C]CF + [H] (hydrogen atom); 408
C-H: CC(C)CN=C[CH]F + [H] (hydrogen atom); 365